Geometry and vibrations (calculated, isolated molecules, Å, at the energy minimum)

O=C(NC1CCCCC1)c1ccccn1, C12H16N2O:

Frequencies (harmonic, cm-1): 28, 39, 65, 76, 151, 165, 220, 234, 280, 343, 354, 410, 432, 441, 446, 472, 492, 582, 592, 628, 704, 714, 762, 800, 810, 833, 859, 871, 908, 927, 928, 948, 988, 995, 1015, 1022, 1051, 1062, 1072, 1094, 1110, 1119, 1128, 1162, 1181, 1191, 1223, 1260, 1282, 1291, 1295, 1309, 1321, 1341, 1358, 1373, 1386, 1388, 1392, 1415, 1469, 1487, 1492, 1494, 1498, 1502, 1512, 1567, 1618, 1642, 1734, 3007, 3016, 3018, 3025, 3027, 3052, 3077, 3078, 3080, 3084, 3092, 3179, 3195, 3213, 3226, 3592
Zero-point energy: 701.7 kJ/mol
Entropy at 298.15 K (vibrations below 60 cm^-1 counted as 60): 477.2 J/(mol K)
Rotational constants (GHz): 1.808, 0.260, 0.243

31
O=C(NC1CCCCC1)c1ccccn1 C12H16N2O
H 0.05 3.23 2.66
C 1.34 -3.78 -3.01
C 2.23 -1.58 -3.30
C -0.19 -1.37 -0.57
H 0.11 -0.52 2.25
C 0.66 -1.92 -1.69
H 2.89 -0.88 -3.80
H -1.72 0.18 0.79
N 1.48 -1.08 -2.32
C -0.93 2.12 0.30
C -0.73 1.28 3.11
H -1.48 3.27 3.53
H -1.71 0.82 3.28
H 0.05 2.58 0.14
O -0.94 -2.08 0.07
H 0.63 0.42 -0.96
C 0.00 0.53 2.01
H -0.18 1.20 4.05
H 2.84 -3.27 -4.48
C -1.66 2.88 1.41
H -0.14 -3.89 -1.43
H 1.29 -4.83 -3.28
H -1.77 3.93 1.13
H -2.67 2.47 1.51
H -1.48 2.19 -0.64
C 2.20 -2.92 -3.68
C -0.74 0.66 0.68
C 0.55 -3.28 -1.99
H 1.01 0.95 1.88
N -0.05 -0.04 -0.38
C -0.93 2.75 2.74

CC(C)/C=C/N(C)Cc1cccs1, C11H17NS:

Frequencies (harmonic, cm-1): 21, 30, 43, 86, 108, 140, 170, 232, 246, 254, 269, 281, 313, 362, 389, 413, 471, 500, 506, 570, 571, 654, 685, 711, 763, 823, 835, 857, 870, 895, 913, 928, 960, 966, 970, 986, 1061, 1084, 1096, 1137, 1151, 1154, 1171, 1202, 1217, 1248, 1276, 1309, 1331, 1343, 1360, 1392, 1398, 1402, 1408, 1417, 1457, 1478, 1482, 1492, 1493, 1495, 1507, 1514, 1520, 1574, 1709, 2983, 3023, 3024, 3027, 3043, 3082, 3094, 3094, 3100, 3113, 3115, 3127, 3141, 3155, 3203, 3223, 3254
Zero-point energy: 678.7 kJ/mol
Entropy at 298.15 K (vibrations below 60 cm^-1 counted as 60): 497.3 J/(mol K)
Rotational constants (GHz): 1.252, 0.387, 0.324

30
CC(C)/C=C/N(C)Cc1cccs1 C11H17NS
S 1.81 0.96 1.37
H 2.22 2.83 2.88
H -2.87 -0.70 1.94
H -2.47 -2.23 2.73
H -0.48 1.67 -1.13
H -3.72 -2.06 -0.10
C 2.01 0.25 -1.36
C -2.09 -1.46 2.06
C -1.72 -2.06 0.71
C 0.06 -0.99 -0.69
H 0.74 -1.78 -0.39
C -2.92 -2.77 0.09
C 2.30 2.53 1.85
N 0.61 -0.09 -1.60
H -1.88 -0.20 -0.48
H -1.14 0.66 -2.43
H -1.23 -0.98 2.53
C -0.22 1.03 -1.98
H 2.43 0.65 -2.28
H -3.30 -3.54 0.76
C 2.22 1.27 -0.28
C -1.19 -0.99 -0.21
H 3.01 2.94 -1.38
C 2.70 2.54 -0.43
H 2.53 -0.68 -1.12
H 3.10 4.29 0.88
H 0.32 1.63 -2.72
C 2.75 3.27 0.79
H -0.92 -2.79 0.86
H -2.65 -3.23 -0.86

CC(C)/C=C\N(C)Cc1cccs1, C11H17NS:

Frequencies (harmonic, cm-1): 16, 34, 50, 70, 99, 130, 177, 222, 230, 248, 256, 306, 322, 335, 373, 381, 437, 493, 569, 576, 634, 687, 700, 710, 766, 781, 814, 838, 871, 905, 913, 934, 959, 963, 977, 998, 1057, 1060, 1098, 1136, 1139, 1150, 1194, 1200, 1207, 1244, 1259, 1268, 1315, 1332, 1361, 1380, 1399, 1404, 1415, 1435, 1461, 1485, 1493, 1494, 1496, 1500, 1508, 1514, 1517, 1585, 1712, 2935, 2966, 3025, 3027, 3056, 3059, 3082, 3092, 3097, 3104, 3109, 3116, 3139, 3150, 3204, 3222, 3253
Zero-point energy: 677.2 kJ/mol
Entropy at 298.15 K (vibrations below 60 cm^-1 counted as 60): 500.7 J/(mol K)
Rotational constants (GHz): 1.154, 0.433, 0.356

30
CC(C)/C=C\N(C)Cc1cccs1 C11H17NS
H -0.90 -0.78 -1.63
H -0.45 1.40 5.09
H 1.45 2.47 0.69
C 0.69 1.66 -1.86
C -0.27 -1.66 -1.47
S -1.67 0.81 1.75
N 0.36 1.13 -0.54
C -1.71 0.74 3.46
H 1.72 2.04 -1.90
H 1.59 -2.03 -0.33
H -2.52 0.23 3.97
H -0.66 -2.48 -3.44
H 2.00 0.18 0.45
H -1.95 -3.03 -1.35
C 0.25 1.89 3.04
H 0.76 -1.42 -3.38
H 1.17 2.41 3.26
H -1.45 -2.35 0.21
C -0.63 1.35 4.02
H 0.84 -3.05 -2.70
C -0.19 1.69 1.76
H 0.58 0.88 -2.61
C 1.15 -0.01 -0.20
C 0.42 2.15 0.48
C 0.20 -2.18 -2.83
H 0.01 2.48 -2.10
C 0.90 -1.24 -0.63
H -0.12 3.02 0.10
C -1.09 -2.72 -0.75
H -0.48 -3.61 -0.56

CC(C)(C)c1nnncc1CNc1nnsn1, C9H13N7S:

Frequencies (harmonic, cm-1): 24, 39, 61, 86, 93, 136, 154, 207, 226, 257, 275, 296, 302, 313, 339, 344, 366, 398, 438, 479, 511, 542, 549, 565, 608, 623, 661, 695, 723, 756, 826, 839, 845, 875, 900, 948, 952, 959, 969, 977, 991, 1047, 1049, 1063, 1098, 1119, 1158, 1193, 1215, 1245, 1252, 1285, 1308, 1334, 1346, 1388, 1402, 1405, 1408, 1436, 1483, 1490, 1493, 1496, 1508, 1516, 1522, 1539, 1561, 1596, 1600, 3035, 3037, 3045, 3093, 3109, 3115, 3120, 3122, 3127, 3149, 3159, 3192, 3624
Zero-point energy: 613.9 kJ/mol
Entropy at 298.15 K (vibrations below 60 cm^-1 counted as 60): 527.0 J/(mol K)
Rotational constants (GHz): 0.821, 0.255, 0.220

30
CC(C)(C)c1nnncc1CNc1nnsn1 C9H13N7S
H 2.00 -0.56 0.05
H 1.73 -0.21 -3.52
N 0.56 0.17 2.13
C 0.65 -0.43 -1.69
H 0.47 -1.57 1.01
C 0.61 -1.96 -1.81
H -0.88 -1.30 2.10
H -0.23 -2.27 -2.43
C -0.66 0.03 -1.04
H 1.84 1.07 -0.65
N 0.64 2.06 3.51
H 0.53 -2.46 -0.85
H 2.77 -0.17 -1.46
N -1.21 0.69 3.62
C -0.21 -0.81 1.39
H -0.03 -0.13 -3.73
C 0.80 0.16 -3.09
N -2.69 1.08 -1.49
H 1.32 0.62 1.65
N -3.13 0.84 -0.27
H -2.74 0.06 1.58
C -2.33 0.22 0.59
C -0.04 0.95 3.07
N -0.02 2.67 4.44
H 1.53 -2.31 -2.29
H 0.83 1.24 -3.06
N -1.50 0.67 -1.87
S -1.44 1.87 4.72
C -1.04 -0.20 0.28
C 1.88 0.00 -0.87

Cc1ncc([C@H](C)CN)c2ncnc(/N=N/c3ccnnc3)c12, C15H16N8:

Frequencies (harmonic, cm-1): 7, 20, 40, 48, 66, 80, 103, 113, 152, 162, 198, 209, 217, 245, 255, 263, 287, 293, 316, 329, 343, 380, 399, 447, 464, 476, 495, 519, 532, 559, 589, 611, 655, 667, 670, 711, 735, 759, 775, 818, 844, 848, 873, 879, 889, 919, 951, 954, 955, 980, 993, 998, 1000, 1003, 1048, 1058, 1061, 1063, 1103, 1105, 1140, 1148, 1175, 1187, 1226, 1236, 1256, 1281, 1299, 1306, 1321, 1342, 1361, 1384, 1386, 1388, 1401, 1412, 1418, 1440, 1455, 1471, 1482, 1494, 1496, 1504, 1518, 1520, 1549, 1598, 1608, 1615, 1629, 1632, 1665, 3037, 3048, 3050, 3062, 3102, 3109, 3118, 3121, 3159, 3192, 3193, 3199, 3216, 3217, 3505, 3594
Zero-point energy: 806.3 kJ/mol
Entropy at 298.15 K (vibrations below 60 cm^-1 counted as 60): 612.8 J/(mol K)
Rotational constants (GHz): 0.723, 0.115, 0.107

39
Cc1ncc([C@H](C)CN)c2ncnc(/N=N/c3ccnnc3)c12 C15H16N8
C -0.95 2.35 -1.13
N -1.82 1.31 -0.98
H -0.51 -7.53 1.62
H 3.01 3.99 -1.99
H -0.19 5.15 -0.45
C -0.18 0.23 0.38
N -2.69 -5.24 2.37
H -1.34 3.16 -1.73
H 3.25 0.31 1.97
H -2.77 -1.01 0.87
C -0.89 -6.52 1.73
C 2.29 3.17 -1.90
C -2.00 -4.14 2.07
N 1.79 2.88 -3.23
N -2.13 -6.44 2.20
C 0.71 1.32 0.21
C 0.55 4.87 -1.20
H 1.28 5.67 -1.27
H 0.88 -5.50 0.99
H 1.33 3.68 -3.64
C -2.47 -0.84 -0.16
H 1.81 3.72 0.09
C 0.30 2.43 -0.59
C 1.25 3.57 -0.83
C -0.70 -4.18 1.56
H -2.08 -1.77 -0.55
C -1.46 0.27 -0.25
H 0.04 4.80 -2.16
H 1.11 2.13 -3.21
C 2.28 0.30 1.50
N 1.94 1.34 0.78
N 1.53 -0.81 1.73
N 0.08 -3.04 1.21
C 0.34 -0.83 1.18
H -2.51 -3.20 2.23
H 2.84 2.31 -1.54
N -0.47 -1.96 1.50
H -3.34 -0.54 -0.75
C -0.12 -5.41 1.38

C[C@]12CCC[C@@]1(COC(=O)O)CNC[C@H]2NN, C11H21N3O3:

Frequencies (harmonic, cm-1): 44, 51, 61, 78, 93, 112, 154, 206, 220, 240, 260, 296, 305, 310, 327, 351, 366, 388, 414, 438, 450, 488, 513, 540, 559, 579, 639, 673, 696, 711, 753, 782, 787, 841, 861, 876, 908, 928, 939, 947, 965, 973, 1000, 1021, 1023, 1055, 1068, 1100, 1102, 1113, 1146, 1152, 1168, 1178, 1194, 1202, 1226, 1234, 1256, 1265, 1274, 1291, 1308, 1313, 1316, 1331, 1347, 1354, 1363, 1370, 1394, 1399, 1403, 1431, 1447, 1484, 1490, 1494, 1499, 1503, 1513, 1516, 1521, 1524, 1529, 1689, 1817, 2940, 2943, 3011, 3030, 3041, 3063, 3067, 3073, 3077, 3079, 3081, 3101, 3104, 3112, 3123, 3135, 3431, 3530, 3537, 3568, 3825
Zero-point energy: 881.7 kJ/mol
Entropy at 298.15 K (vibrations below 60 cm^-1 counted as 60): 535.3 J/(mol K)
Rotational constants (GHz): 0.628, 0.441, 0.344

38
C[C@]12CCC[C@@]1(COC(=O)O)CNC[C@H]2NN C11H21N3O3
H -1.21 -0.43 2.32
H -2.74 -1.14 0.79
H -3.46 -0.21 -1.20
H 1.52 2.27 -2.01
H 1.38 -0.09 -2.26
H -0.85 1.71 1.54
C 1.70 0.04 -1.21
C 0.82 1.06 -0.52
O 1.77 -2.45 2.37
C 1.81 -1.25 2.40
C -1.40 0.37 -1.61
H -0.03 -1.97 -1.47
H 2.35 -1.86 -0.85
H 1.26 1.25 0.46
H -0.48 -2.03 2.13
H -1.81 1.33 -1.94
C -0.64 -0.90 0.30
N 0.81 2.31 -1.30
H 0.41 -2.76 0.05
H 0.20 3.83 -0.17
C -2.49 -0.68 -1.32
C -2.07 -1.40 -0.02
H -2.38 1.16 0.83
H -1.48 2.47 0.08
H -0.74 0.03 -2.41
N 1.68 -1.20 -0.46
C -0.44 -0.99 1.80
N 1.07 3.50 -0.56
O 0.80 -0.41 2.24
C 0.35 -1.79 -0.45
H 1.68 3.30 0.23
H 3.62 -1.17 2.78
H -2.58 -1.38 -2.15
H -2.08 -2.48 -0.12
C -1.37 1.52 0.60
O 2.91 -0.53 2.66
H 2.73 0.42 -1.23
C -0.62 0.54 -0.29